Bond dissociation enthalpy by substituent (computed, isolated molecules, 298.15 K, ±0.03 eV)

substituent: molecule, product, bond dissociation enthalpy (eV)
formyl: CC(=O)NCOC(=O)C(N)C=O, CC(=O)NCO[C]=O + N[CH]C=O, 2.942
vinyl: C=CC(N)C(=O)OCNC(C)=O, C=C[CH]N + CC(=O)NCO[C]=O, 3.096
methoxycarbonyl: COC(=O)C(N)C(=O)OCNC(C)=O, COC(=O)[CH]N + CC(=O)NCO[C]=O, 3.132
nitro: CC(=O)NCOC(=O)C(N)[N+](=O)[O-], CC(=O)NCO[C]=O + N[CH][N+](=O)[O-], 3.222
methylsulfonyl: CC(=O)NCOC(=O)C(N)S(C)(=O)=O, CC(=O)NCO[C]=O + CS(=O)(=O)[CH]N, 3.484
trifluoromethyl: CC(=O)NCOC(=O)C(N)C(F)(F)F, CC(=O)NCO[C]=O + N[CH]C(F)(F)F, 3.586
cyclopropyl: CC(=O)NCOC(=O)C(N)C1CC1, CC(=O)NCO[C]=O + N[CH]C1CC1, 3.733
fluoro: CC(=O)NCOC(=O)C(N)F, CC(=O)NCO[C]=O + N[CH]F, 3.916